Proton affinities (calculated, gas phase, 298.15 K, machine-learned potential, ±2 kJ/mol):

COCOC(=O)C(N)c1ccccc1:

{"ion_formed": "COCOC(=O)C([NH3+])c1ccccc1", "atom": "N", "proton_affinity_kj_per_mol": 937.6}
{"ion_formed": "COCOC(=[OH+])C(N)c1ccccc1", "atom": "O", "proton_affinity_kj_per_mol": 901.4}

CS(=O)(=O)C(N)C(=O)OCC#N:

{"ion_formed": "CS(=O)(=O)C([NH3+])C(=O)OCC#N", "atom": "N", "proton_affinity_kj_per_mol": 854.7}
{"ion_formed": "CS(=O)(=[OH+])C(N)C(=O)OCC#N", "atom": "O", "proton_affinity_kj_per_mol": 822.4}
{"ion_formed": "CS(=O)(=O)C(N)C(=[OH+])OCC#N", "atom": "O", "proton_affinity_kj_per_mol": 800.7}
{"ion_formed": "CS(=O)(=O)C(N)C(=O)OCC#[NH+]", "atom": "N", "proton_affinity_kj_per_mol": 775.2}